Calculated positions (Å), a molecule relaxed and distorted. Atoms in the order of the SMILES, hydrogens last

# CC(=O)C/C=C/C=C/C=C/CCl

Relaxed:
25
positions
C 4.309 -0.172 0.396
C 3.947 1.257 0.700
O 4.449 1.875 1.612
C 2.881 1.890 -0.183
C 1.525 1.514 0.332
C 0.639 0.767 -0.345
C -0.660 0.397 0.173
C -1.555 -0.338 -0.514
C -2.851 -0.710 0.006
C -3.752 -1.430 -0.679
C -5.084 -1.785 -0.133
Cl -5.257 -3.570 0.024
H 4.855 -0.207 -0.548
H 4.928 -0.578 1.189
H 3.408 -0.770 0.272
H 3.022 2.969 -0.139
H 2.993 1.549 -1.213
H 1.273 1.865 1.328
H 0.889 0.419 -1.342
H -0.911 0.738 1.173
H -1.304 -0.679 -1.514
H -3.095 -0.377 1.011
H -3.520 -1.783 -1.677
H -5.894 -1.475 -0.788
H -5.236 -1.367 0.858

1.391 eV higher:
25
positions
C 4.309 -0.172 0.396
C 3.947 1.257 0.700
O 4.549 1.998 1.794
C 2.881 1.890 -0.183
C 1.525 1.514 0.332
C 0.639 0.767 -0.345
C -0.660 0.397 0.173
C -1.555 -0.338 -0.514
C -2.851 -0.710 0.006
C -3.752 -1.430 -0.679
C -5.084 -1.785 -0.133
Cl -5.257 -3.570 0.024
H 4.855 -0.207 -0.548
H 4.928 -0.578 1.189
H 3.408 -0.770 0.272
H 3.022 2.969 -0.139
H 2.993 1.549 -1.213
H 1.273 1.865 1.328
H 0.889 0.419 -1.342
H -0.911 0.738 1.173
H -1.304 -0.679 -1.514
H -3.095 -0.377 1.011
H -3.520 -1.783 -1.677
H -5.894 -1.475 -0.788
H -5.236 -1.367 0.858